Vibrations, calculated (gas phase, harmonic)

CP(C)CNC(=O)CO, C5H12NO2P:

Frequencies (harmonic, cm-1): 45, 56, 69, 78, 174, 202, 220, 230, 259, 267, 337, 376, 434, 469, 506, 609, 662, 679, 722, 732, 774, 832, 891, 917, 967, 990, 1042, 1060, 1146, 1245, 1265, 1285, 1311, 1317, 1328, 1339, 1448, 1460, 1466, 1472, 1477, 1484, 1511, 1573, 1743, 3012, 3023, 3032, 3044, 3058, 3108, 3117, 3125, 3125, 3138, 3647, 3688
Zero-point energy: 4.748 eV
Entropy at 298.15 K (vibrations below 60 cm^-1 counted as 60): 448.3 J/(mol K)
Rotational constants (GHz): 2.728, 0.678, 0.659

C/C=C/C(=O)CNC(C)=O, C7H11NO2:

Frequencies (harmonic, cm-1): 30, 46, 56, 87, 114, 173, 186, 194, 210, 277, 324, 440, 489, 509, 541, 629, 647, 654, 797, 833, 960, 993, 1002, 1011, 1013, 1062, 1072, 1124, 1179, 1228, 1253, 1278, 1303, 1339, 1392, 1413, 1419, 1482, 1488, 1489, 1494, 1503, 1548, 1697, 1729, 1744, 3038, 3039, 3060, 3069, 3102, 3134, 3147, 3148, 3161, 3177, 3627
Zero-point energy: 4.721 eV
Entropy at 298.15 K (vibrations below 60 cm^-1 counted as 60): 453.9 J/(mol K)
Rotational constants (GHz): 2.972, 0.555, 0.472

C/C=C\C(=O)CNC(C)=O, C7H11NO2:

Frequencies (harmonic, cm-1): 22, 45, 51, 66, 75, 105, 190, 212, 272, 310, 330, 429, 490, 504, 566, 628, 645, 721, 740, 880, 937, 992, 996, 1006, 1012, 1062, 1073, 1105, 1127, 1196, 1242, 1265, 1278, 1374, 1407, 1410, 1459, 1482, 1485, 1487, 1496, 1498, 1549, 1681, 1734, 1752, 3027, 3040, 3055, 3060, 3100, 3144, 3147, 3148, 3171, 3182, 3625
Zero-point energy: 4.717 eV
Entropy at 298.15 K (vibrations below 60 cm^-1 counted as 60): 458.5 J/(mol K)
Rotational constants (GHz): 4.274, 0.517, 0.467

OCc1ccc(C(F)(F)F)s1, C6H5F3OS:

Frequencies (harmonic, cm-1): 14, 40, 82, 136, 175, 256, 295, 324, 362, 392, 452, 516, 560, 576, 637, 656, 685, 753, 772, 828, 907, 967, 1028, 1070, 1078, 1180, 1187, 1202, 1217, 1262, 1333, 1352, 1387, 1423, 1511, 1534, 1599, 3030, 3104, 3215, 3240, 3833
Zero-point energy: 2.862 eV
Entropy at 298.15 K (vibrations below 60 cm^-1 counted as 60): 425.3 J/(mol K)
Rotational constants (GHz): 2.333, 0.535, 0.482

O=S(=O)(c1nnc[nH]1)[C@@H]1CCc2ccoc21, C9H9N3O3S:

Frequencies (harmonic, cm-1): 31, 49, 87, 102, 115, 165, 199, 242, 255, 295, 307, 342, 411, 473, 500, 564, 605, 610, 616, 661, 686, 705, 714, 743, 752, 824, 859, 868, 871, 918, 926, 965, 1011, 1015, 1036, 1047, 1052, 1087, 1102, 1156, 1163, 1179, 1200, 1218, 1245, 1264, 1273, 1312, 1335, 1340, 1380, 1394, 1435, 1469, 1489, 1491, 1511, 1521, 1522, 1661, 3067, 3069, 3086, 3109, 3140, 3261, 3282, 3287, 3638
Zero-point energy: 5.040 eV
Entropy at 298.15 K (vibrations below 60 cm^-1 counted as 60): 475.4 J/(mol K)
Rotational constants (GHz): 0.673, 0.551, 0.464

N#CCC[C@@H](C=O)CN, C6H10N2O:

Frequencies (harmonic, cm-1): 46, 73, 113, 127, 182, 252, 278, 307, 320, 358, 381, 511, 592, 697, 774, 819, 874, 905, 935, 962, 1009, 1038, 1070, 1118, 1157, 1196, 1206, 1252, 1318, 1336, 1360, 1387, 1400, 1418, 1440, 1482, 1488, 1520, 1661, 1775, 2295, 2923, 3014, 3022, 3054, 3074, 3082, 3114, 3122, 3508, 3592
Zero-point energy: 4.336 eV
Entropy at 298.15 K (vibrations below 60 cm^-1 counted as 60): 409.6 J/(mol K)
Rotational constants (GHz): 2.788, 0.963, 0.874